Calculated bond dissociation enthalpy by substituent (isolated molecules, 298.15 K, from a machine-learned potential, ±0.4 kcal/mol):

substituent,molecule,product,bond dissociation enthalpy (kcal/mol)
mercapto,N#CCOCS,N#C[CH]OCS + [H],88.6
fluoro,N#CCOCF,N#C[CH]OCF + [H],90.0
acetoxy,CC(=O)OCOCC#N,CC(=O)OCO[CH]C#N + [H],91.5
chloro,N#CCOCCl,N#C[CH]OCCl + [H],90.5
vinyl,C=CCOCC#N,C=CCO[CH]C#N + [H],88.6
acetamido,CC(=O)NCOCC#N,CC(=O)NCO[CH]C#N + [H],91.6
trifluoromethyl,N#CCOCC(F)(F)F,N#C[CH]OCC(F)(F)F + [H],88.6
ethynyl,C#CCOCC#N,C#CCO[CH]C#N + [H],88.6